Conformers, calculated (isolated molecules, atoms numbered as in the SMILES, hydrogens last, from a machine-learned potential, ±0.4 kJ/mol)

CC(=O)N[C@H]1CCC[C@H](Oc2ccncn2)[C@H]2COCN[C@H]21:

conformer	shape	relative energy (kJ/mol)
1	C1-C2-N4-C5 -173°; C2-N4-C5-C6 74°; C8-C9-O10-C11 78°; C9-O10-C11-C12 -178°	0.00
2	C1-C2-N4-C5 -177°; C2-N4-C5-C6 78°; C8-C9-O10-C11 79°; C9-O10-C11-C12 -178°	0.29
3	C1-C2-N4-C5 178°; C2-N4-C5-C6 77°; C8-C9-O10-C11 155°; C9-O10-C11-C12 177°	5.13
4	C1-C2-N4-C5 -177°; C2-N4-C5-C6 80°; C8-C9-O10-C11 80°; C9-O10-C11-C12 -180°; C9 on C17 axial; C5 on C22 equatorial	12.31
5	C1-C2-N4-C5 169°; C2-N4-C5-C6 59°; C8-C9-O10-C11 86°; C9-O10-C11-C12 -179°	19.19

CC(=O)N[C@H]1CCC[C@H](Oc2ccncn2)[C@@H]2COCN[C@@H]21:

conformer	shape	relative energy (kJ/mol)
1	C1-C2-N4-C5 173°; C2-N4-C5-C6 74°; C8-C9-O10-C11 79°; C9-O10-C11-C12 -179°; C9 on C17 equatorial; C5 on C22 axial	0.00
2	C1-C2-N4-C5 -177°; C2-N4-C5-C6 154°; C8-C9-O10-C11 80°; C9-O10-C11-C12 178°; C9 on C17 axial; C5 on C22 equatorial	9.99
3	C1-C2-N4-C5 172°; C2-N4-C5-C6 74°; C8-C9-O10-C11 -45°; C9-O10-C11-C12 174°; C9 on C17 equatorial; C5 on C22 axial	23.30
4	C1-C2-N4-C5 -166°; C2-N4-C5-C6 -76°; C8-C9-O10-C11 80°; C9-O10-C11-C12 -179°; C9 on C17 equatorial; C5 on C22 axial	24.79
5	C1-C2-N4-C5 21°; C2-N4-C5-C6 -62°; C8-C9-O10-C11 80°; C9-O10-C11-C12 -180°	32.35